**Calculated reaction enthalpies from bond strengths (gas phase, 298.15 K, bond dissociation enthalpies in kJ/mol, ±2 kJ/mol)**

CC(C)C1CC(S)C(=O)O1 + CCl -> CC(C)(C)C1CC(S)C(=O)O1 + Cl; broken C-H in CC(C)C1CC(S)C(=O)O1 409.9, C-Cl in CCl 349.7; formed C-C in CC(C)(C)C1CC(S)C(=O)O1 367.6, H-Cl in Cl 431.1; ΔH 759.6 - 798.7 = -39.1 kJ/mol